**Bonds broken and formed (computed, gas phase, 298.15 K, bond dissociation enthalpies in kcal/mol, ±0.6 kcal/mol)**

Nc1ccc(C=CCc2ccccc2)cc1 + N → NC=Cc1ccc(N)cc1 + Cc1ccccc1; broken C-C in Nc1ccc(C=CCc2ccccc2)cc1 88.9, N-H in N 107.2; formed C-N in NC=Cc1ccc(N)cc1 101.9, C-H in Cc1ccccc1 89.5; ΔH 196.1 - 191.4 = 4.7 kcal/mol